# Torsional energies (calculated, gas phase, the rest relaxed at each angle, atoms numbered as in the SMILES, hydrogens last, ±0.004 eV)

## N#CCCc1ccc(Cl)cc1

C2-C3-C4-C5 angle (degrees): relative energy (eV)
0: 0.204
30: 0.109
60: 0.000
90: 0.058
120: 0.148
150: 0.073
180: 0.002
210: 0.073
240: 0.148
270: 0.058
300: 0.000
330: 0.109

## CS[C@@H]1C=CC1

C1-S2-C3-C4 angle (degrees): relative energy (eV)
0: 0.130
30: 0.027
60: 0.014
90: 0.136
120: 0.203
150: 0.077
180: 0.017
210: 0.077
240: 0.106
270: 0.047
300: 0.042
330: 0.117

## C[Si](C)(C)[C@@H]1CC=CC(=O)C1

C1-Si2-C5-C6 angle (degrees): relative energy (eV)
0: 0.095
30: 0.049
60: 0.000
90: 0.026
120: 0.095
150: 0.050
180: 0.000
210: 0.026
240: 0.095
270: 0.050
300: 0.000
330: 0.026